Distorted molecules, computed positions (Å) and forces (eV/Å, ±0.009). Atoms in the order of the SMILES, hydrogens last

C#CCc1ccc(CN)cc1:

Energy above the relaxed shape: 0.635 eV

22
positions, forces
C 1.073 0.907 4.107 1.851 2.659 -7.725
C 1.326 1.341 2.959 -0.769 -1.822 3.806
C 1.675 1.683 1.583 -0.479 0.724 0.152
C 0.888 0.913 0.552 1.662 -2.042 0.883
C -0.061 1.492 -0.244 0.227 1.166 0.265
C -0.697 0.753 -1.193 -1.384 -0.767 -0.981
C -0.463 -0.624 -1.337 -0.817 0.414 -1.063
C -1.259 -1.429 -2.344 -0.470 -0.880 1.444
N -2.557 -1.972 -1.807 1.564 -1.633 1.555
C 0.480 -1.243 -0.557 0.854 2.539 1.579
C 1.187 -0.465 0.403 -1.093 -0.188 -0.856
H 0.814 0.667 5.019 -1.083 -1.098 3.981
H 1.469 2.743 1.448 0.026 0.173 -0.040
H 2.745 1.572 1.456 0.223 -0.208 -0.147
H -0.251 2.553 -0.124 -0.135 -0.073 -0.097
H -1.478 1.220 -1.807 0.422 -0.195 0.148
H -1.533 -0.843 -3.191 0.083 0.389 -0.733
H -0.655 -2.299 -2.632 -0.244 0.287 -0.238
H -3.115 -1.205 -1.476 -0.185 0.298 0.253
H -2.325 -2.579 -0.928 -0.630 1.579 -2.065
H 0.704 -2.250 -0.664 0.307 -1.719 -0.206
H 1.909 -0.989 1.020 0.066 0.398 0.089

CC(=O)C/C=C/CC(=O)O:

Energy above the relaxed shape: 2.298 eV

20
positions, forces
C -1.406 2.253 -0.915 0.441 -2.312 1.980
C -1.694 1.878 0.485 -1.647 -4.740 -3.510
O -1.654 2.626 1.348 0.430 4.575 5.205
C -2.008 0.407 0.786 3.166 -2.361 -2.960
C -0.526 -0.288 1.006 -2.236 1.858 1.296
C -0.036 -1.152 0.109 0.799 1.369 1.512
C 1.316 -1.729 0.320 2.343 5.484 1.029
C 2.344 -1.441 -0.707 -3.093 1.937 -5.305
O 1.989 -0.909 -1.778 0.316 -0.222 1.618
O 3.568 -1.827 -0.622 0.943 -1.997 3.927
H -0.668 1.579 -1.207 1.564 -0.853 -0.987
H -1.129 3.209 -0.911 1.466 3.696 -0.196
H -2.197 2.137 -1.527 -2.825 -0.599 -1.936
H -2.499 0.166 1.661 -1.263 0.380 1.889
H -2.496 -0.212 -0.045 0.631 1.228 0.827
H -0.100 0.109 2.026 -0.270 -1.241 -2.250
H -0.589 -1.261 -0.794 -0.076 -0.553 -0.591
H 1.871 -1.340 1.235 -1.303 -0.081 -0.468
H 1.362 -2.675 0.477 -0.216 -6.435 0.885
H 4.073 -1.483 -1.315 0.827 0.869 -1.962